Relaxed molecules, computed positions (Å). Atoms in the order of the SMILES, hydrogens last

# C=CCCBC(=O)OC

Double bonds: C1=C2, C6=O7

Angles: C1–C2–C3 125°, C2–C3–C4 112°, C3–C4–B5 118°, C4–B5–C6 122°, B5–C6–O7 120°, B5–C6–O8 117°, O7–C6–O8 124°, C6–O8–C9 115°

atom x y z
C1 1.877 0.953 0.057
C2 0.760 1.666 0.193
C3 -0.237 1.485 1.295
C4 -1.635 1.142 0.769
B5 -1.841 -0.241 0.086
C6 -0.645 -1.244 -0.142
O7 -0.166 -1.830 0.808
O8 -0.235 -1.423 -1.405
C9 0.884 -2.308 -1.553
H10 2.563 1.133 -0.760
H11 2.129 0.172 0.763
H12 0.534 2.436 -0.539
H13 0.108 0.701 1.969
H14 -0.292 2.409 1.876
H15 -2.382 1.233 1.564
H16 -1.958 1.889 0.029
H17 -2.933 -0.612 -0.208
H18 1.085 -2.347 -2.618
H19 0.640 -3.295 -1.170
H20 1.743 -1.917 -1.014

# N#CN(C(=O)O)[N+](=O)[O-]

Double bonds: C4=O5, N7=O8
Triple bond: N1#C2

Angles: N1–C2–N3 180°, C2–N3–C4 118°, C2–N3–N7 115°, C4–N3–N7 127°, N3–C4–O5 117°, N3–C4–O6 116°, O5–C4–O6 127°, N3–N7–O8 116°, N3–N7–O9 116°, O8–N7–O9 127°

atom x y z
N1 -1.359 0.151 -2.497
C2 -0.800 0.091 -1.486
N3 -0.142 0.024 -0.306
C4 -0.832 -0.586 0.832
O5 -1.930 -0.989 0.645
O6 -0.155 -0.622 1.949
N7 1.167 0.579 -0.320
O8 1.536 1.035 -1.364
O9 1.788 0.536 0.732
H10 0.726 -0.217 1.816

# NCC(=O)/C=C\CCl

Double bonds: C3=O4, C5=C6

Angles: N1–C2–C3 116°, C2–C3–O4 121°, C2–C3–C5 116°, O4–C3–C5 123°, C3–C5–C6 124°, C5–C6–C7 125°, C6–C7–Cl8 110°

C5=C6 Z: C3 and C7 on the same side

atom x y z
N1 0.250 0.627 2.989
C2 0.848 -0.022 1.846
C3 0.040 0.016 0.559
O4 -1.047 0.564 0.506
C5 0.651 -0.651 -0.609
C6 0.147 -0.590 -1.849
C7 -1.092 0.147 -2.244
Cl8 -1.200 0.276 -4.023
H9 0.073 1.599 2.771
H10 -0.661 0.225 3.166
H11 1.826 0.419 1.638
H12 1.044 -1.072 2.079
H13 1.563 -1.209 -0.441
H14 0.660 -1.112 -2.646
H15 -1.115 1.153 -1.839
H16 -1.987 -0.367 -1.904